# Enthalpies of isomers (calculated, gas phase, 298.15 K, machine-learned potential, ±0.3 kcal/mol)

## C14H16ClF2NO3

isomer: ΔH relative to the lowest isomer listed (kcal/mol)
COC[C@H](NC(C)=O)c1cccc(O[C@H]2[C@@H](F)[C@H]2Cl)c1F: 5.3
COC[C@H](NC(C)=O)c1cccc(O[C@H]2[C@H](F)[C@@H]2Cl)c1F: 0.3
COC[C@H](NC(C)=O)c1cccc(O[C@H]2[C@@H](F)[C@@H]2Cl)c1F: 0.1
COC[C@H](NC(C)=O)c1cccc(O[C@H]2[C@H](F)[C@H]2Cl)c1F: 0.0

## C3H6O2S2

CS(=O)(=O)CC=S: 36.8
CS(=O)(=O)[C@H]1CS1: 36.0
CS(=O)(=O)/C=C/S: 35.9
CC(=S)S(C)(=O)=O: 35.5
C[S@](=O)CC(=O)S: 29.2
OCOC(=S)CS: 24.3
O=C(CS)SCO: 16.7
O=C(CS)OCS: 12.6
O=C(O)CSCS: 4.8
CSSCC(=O)O: 0.0

## C5H11NS

CN(C)C/C=C/S: 1.2
CN(C)C/C=C\S: 0.0

## C14H23NOS2

C1CCN[C@]23O[C@H](C[C@@H]4CCSC4)S[C@H]2[C@@H]3CC1: 2.4
C1CCN[C@]23O[C@H](C[C@@H]4CCSC4)S[C@H]2[C@H]3CC1: 0.0
C1CCN[C@]23O[C@@H](C[C@H]4CCSC4)S[C@H]2[C@H]3CC1: 0.0

## C5H9FO

COC/C=C/CF: 29.5
CCO/C=C/CF: 21.9
CC/C=C\OCF: 19.2
CCCC(=O)CF: 2.8
CCC(=O)CCF: 0.0

## C4H6ClN5O

CCO/N=C\n1nnnc1Cl: 0.8
CCO/N=C/n1nnnc1Cl: 0.0

## C13H12N2O2S2

C=Cc1sc(S(N)(=O)=O)cc1/N=C\c1ccccc1: 3.2
C=Cc1sc(S(N)(=O)=O)cc1/N=C/c1ccccc1: 0.0

## C10H10N6O

OCCc1cnc(/N=C\c2ncccn2)nn1: 0.1
OCCc1cnc(/N=C/c2ncccn2)nn1: 0.0